A distorted molecule: calculated positions (Å) and forces (eV/Å, ±0.009); atoms in the order of the SMILES, hydrogens last

CC(=O)O[C@@H](Cc1ccccc1)[C@H]1CO1

Energy above the relaxed shape: 1.24 eV

29
positions, forces
C 1.68 -0.88 -2.77 0.02 0.03 0.01
C 1.31 -1.27 -1.37 0.05 -0.01 -0.05
O 2.03 -1.84 -0.59 -0.04 -0.04 0.03
O 0.05 -0.89 -1.10 -0.22 -0.34 0.19
C -0.43 -1.15 0.24 2.06 2.11 0.86
C -1.44 -0.06 0.56 -0.12 -0.25 0.01
C -0.79 1.29 0.66 0.06 -0.02 0.01
C -0.73 2.14 -0.44 -0.03 -0.03 -0.04
C -0.09 3.37 -0.35 0.00 0.03 -0.03
C 0.51 3.76 0.84 0.00 -0.02 0.02
C 0.46 2.92 1.95 0.00 0.02 0.00
C -0.19 1.69 1.86 0.00 0.00 -0.01
C -0.89 -2.49 0.41 -7.75 -0.06 -6.81
C -0.31 -3.67 0.76 2.58 -2.48 1.26
O -1.29 -3.03 1.58 0.34 -0.12 2.49
H 1.59 0.20 -2.88 0.00 -0.01 0.00
H 2.70 -1.19 -2.97 -0.01 0.00 0.01
H 1.00 -1.35 -3.47 -0.02 -0.01 0.00
H 0.41 -1.13 0.93 0.42 0.81 0.06
H -2.22 -0.06 -0.20 0.00 -0.05 0.01
H -1.91 -0.33 1.51 -0.02 0.02 0.01
H -1.19 1.84 -1.37 0.01 0.01 0.03
H -0.05 4.02 -1.21 0.00 -0.01 0.02
H 1.02 4.71 0.91 0.00 0.01 0.00
H 0.91 3.22 2.88 0.00 0.00 0.00
H -0.24 1.04 2.72 0.01 0.00 0.00
H -1.87 -2.68 -0.44 2.60 0.64 1.79
H -0.58 -4.66 0.43 -0.06 0.27 -0.39
H 0.72 -3.52 1.07 0.14 -0.51 0.52